Acidities of CC(=O)CNC[N+](=O)[O-] (calculated, isolated molecules, 298.15 K, from a machine-learned potential, ±0.5 kcal/mol)

ion formed: atom, deprotonation enthalpy (kcal/mol)
CC(=O)CN[CH-][N+](=O)[O-]: C, 352.4
CC(=O)[CH-]NC[N+](=O)[O-]: C, 355.0
[CH2-]C(=O)CNC[N+](=O)[O-]: C, 356.6